A relaxed molecule: calculated positions (nm); atoms in the order of the SMILES, hydrogens last

atom,x (nm),y (nm),z (nm)
C1,-0.1235,0.0719,0.1854
C2,-0.0090,0.0605,0.1181
C3,0.1046,0.1574,0.1319
C4,0.0139,-0.0492,0.0207
N5,-0.0991,-0.1375,-0.0115
C6,-0.0465,-0.0475,-0.1149
C7,0.0267,-0.1045,-0.2328
H8,-0.1394,0.1538,0.2542
H9,-0.2023,-0.0008,0.1719
H10,0.1955,0.1061,0.1642
H11,0.1269,0.2047,0.0361
H12,0.0814,0.2351,0.2043
H13,0.1120,-0.0955,0.0262
H14,-0.0642,-0.2313,-0.0284
H15,-0.1140,0.0346,-0.1359
H16,0.0973,-0.1811,-0.2005
H17,-0.0428,-0.1498,-0.3036
H18,0.0825,-0.0270,-0.2853

SMILES: C=C(C)[C@H]1N[C@@H]1C